**Acidities, computed (gas phase, 298.15 K, machine-learned potential, ±3 kJ/mol)**

O=Cc1cccc(C(=O)NCCl)c1

| ion formed | atom | deprotonation enthalpy (kJ/mol) |
| --- | --- | --- |
| O=Cc1cccc(C(=O)[N-]CCl)c1 | N | 1406 |

O=Cc1cccc(C(=O)NC[N+](=O)[O-])c1

| ion formed | atom | deprotonation enthalpy (kJ/mol) |
| --- | --- | --- |
| O=Cc1cccc(C(=O)[N-]C[N+](=O)[O-])c1 | N | 1390 |
| O=Cc1cccc(C(=O)N[CH-][N+](=O)[O-])c1 | C | 1413 |

C#CCOC(=O)c1cccc(C#C)c1

| ion formed | atom | deprotonation enthalpy (kJ/mol) |
| --- | --- | --- |
| [C-]#Cc1cccc(C(=O)OCC#C)c1 | C | 1534 |
| [C-]#CCOC(=O)c1cccc(C#C)c1 | C | 1541 |

C#CCOC(=O)c1cccc(C(=O)O)c1

| ion formed | atom | deprotonation enthalpy (kJ/mol) |
| --- | --- | --- |
| C#CCOC(=O)c1cccc(C(=O)[O-])c1 | O | 1403 |
| [C-]#CCOC(=O)c1cccc(C(=O)O)c1 | C | 1537 |

C#CCOC(=O)c1cccc(C(C)(C)C)c1

| ion formed | atom | deprotonation enthalpy (kJ/mol) |
| --- | --- | --- |
| [C-]#CCOC(=O)c1cccc(C(C)(C)C)c1 | C | 1548 |

C#CCOC(=O)c1cccc(C(C)=O)c1

| ion formed | atom | deprotonation enthalpy (kJ/mol) |
| --- | --- | --- |
| C#CCOC(=O)c1cccc(C([CH2-])=O)c1 | C | 1498 |
| [C-]#CCOC(=O)c1cccc(C(C)=O)c1 | C | 1533 |

C#CCOC(=O)c1cccc(C(C)C)c1

| ion formed | atom | deprotonation enthalpy (kJ/mol) |
| --- | --- | --- |
| [C-]#CCOC(=O)c1cccc(C(C)C)c1 | C | 1547 |

C#CCOC(=O)c1cccc(C=C)c1

| ion formed | atom | deprotonation enthalpy (kJ/mol) |
| --- | --- | --- |
| [C-]#CCOC(=O)c1cccc(C=C)c1 | C | 1545 |